## Bond dissociation enthalpy by substituent (computed, isolated molecules, 298.15 K, from a machine-learned potential, ±0.6 kcal/mol)

{"substituent": "aminomethyl", "molecule": "NCc1nc2ccc(N)cc2[nH]1", "product": "NCc1nc2c[c]c(N)cc2[nH]1 + [H]", "bond_dissociation_enthalpy_kcal_per_mol": 113.4}
{"substituent": "dimethylamino", "molecule": "CN(C)c1nc2ccc(N)cc2[nH]1", "product": "CN(C)c1nc2c[c]c(N)cc2[nH]1 + [H]", "bond_dissociation_enthalpy_kcal_per_mol": 113.4}
{"substituent": "cyclopropyl", "molecule": "Nc1ccc2nc(C3CC3)[nH]c2c1", "product": "Nc1[c]cc2nc(C3CC3)[nH]c2c1 + [H]", "bond_dissociation_enthalpy_kcal_per_mol": 113.5}
{"substituent": "isopropyl", "molecule": "CC(C)c1nc2ccc(N)cc2[nH]1", "product": "CC(C)c1nc2c[c]c(N)cc2[nH]1 + [H]", "bond_dissociation_enthalpy_kcal_per_mol": 113.5}
{"substituent": "ethyl", "molecule": "CCc1nc2ccc(N)cc2[nH]1", "product": "CCc1nc2c[c]c(N)cc2[nH]1 + [H]", "bond_dissociation_enthalpy_kcal_per_mol": 113.5}
{"substituent": "benzyl", "molecule": "Nc1ccc2nc(Cc3ccccc3)[nH]c2c1", "product": "Nc1[c]cc2nc(Cc3ccccc3)[nH]c2c1 + [H]", "bond_dissociation_enthalpy_kcal_per_mol": 113.5}
{"substituent": "acetamido", "molecule": "CC(=O)Nc1nc2ccc(N)cc2[nH]1", "product": "CC(=O)Nc1nc2c[c]c(N)cc2[nH]1 + [H]", "bond_dissociation_enthalpy_kcal_per_mol": 113.5}
{"substituent": "amino", "molecule": "Nc1ccc2nc(N)[nH]c2c1", "product": "Nc1[c]cc2nc(N)[nH]c2c1 + [H]", "bond_dissociation_enthalpy_kcal_per_mol": 113.5}
{"substituent": "tert-butyl", "molecule": "CC(C)(C)c1nc2ccc(N)cc2[nH]1", "product": "CC(C)(C)c1nc2c[c]c(N)cc2[nH]1 + [H]", "bond_dissociation_enthalpy_kcal_per_mol": 113.5}
{"substituent": "methyl", "molecule": "Cc1nc2ccc(N)cc2[nH]1", "product": "Cc1nc2c[c]c(N)cc2[nH]1 + [H]", "bond_dissociation_enthalpy_kcal_per_mol": 113.5}
{"substituent": "H", "molecule": "Nc1ccc2nc[nH]c2c1", "product": "Nc1[c]cc2nc[nH]c2c1 + [H]", "bond_dissociation_enthalpy_kcal_per_mol": 113.5}
{"substituent": "acetoxy", "molecule": "CC(=O)Oc1nc2ccc(N)cc2[nH]1", "product": "CC(=O)Oc1nc2c[c]c(N)cc2[nH]1 + [H]", "bond_dissociation_enthalpy_kcal_per_mol": 113.5}
{"substituent": "phenyl", "molecule": "Nc1ccc2nc(-c3ccccc3)[nH]c2c1", "product": "Nc1[c]cc2nc(-c3ccccc3)[nH]c2c1 + [H]", "bond_dissociation_enthalpy_kcal_per_mol": 113.5}
{"substituent": "hydroxymethyl", "molecule": "Nc1ccc2nc(CO)[nH]c2c1", "product": "Nc1[c]cc2nc(CO)[nH]c2c1 + [H]", "bond_dissociation_enthalpy_kcal_per_mol": 113.5}
{"substituent": "methoxy", "molecule": "COc1nc2ccc(N)cc2[nH]1", "product": "COc1nc2c[c]c(N)cc2[nH]1 + [H]", "bond_dissociation_enthalpy_kcal_per_mol": 113.5}
{"substituent": "hydroxy", "molecule": "Nc1ccc2nc(O)[nH]c2c1", "product": "Nc1[c]cc2nc(O)[nH]c2c1 + [H]", "bond_dissociation_enthalpy_kcal_per_mol": 113.5}
{"substituent": "methylthio", "molecule": "CSc1nc2ccc(N)cc2[nH]1", "product": "CSc1nc2c[c]c(N)cc2[nH]1 + [H]", "bond_dissociation_enthalpy_kcal_per_mol": 113.6}
{"substituent": "vinyl", "molecule": "C=Cc1nc2ccc(N)cc2[nH]1", "product": "C=Cc1nc2c[c]c(N)cc2[nH]1 + [H]", "bond_dissociation_enthalpy_kcal_per_mol": 113.6}
{"substituent": "methoxycarbonyl", "molecule": "COC(=O)c1nc2ccc(N)cc2[nH]1", "product": "COC(=O)c1nc2c[c]c(N)cc2[nH]1 + [H]", "bond_dissociation_enthalpy_kcal_per_mol": 113.6}
{"substituent": "mercapto", "molecule": "Nc1ccc2nc(S)[nH]c2c1", "product": "Nc1[c]cc2nc(S)[nH]c2c1 + [H]", "bond_dissociation_enthalpy_kcal_per_mol": 113.6}
{"substituent": "carbamoyl", "molecule": "NC(=O)c1nc2ccc(N)cc2[nH]1", "product": "NC(=O)c1nc2c[c]c(N)cc2[nH]1 + [H]", "bond_dissociation_enthalpy_kcal_per_mol": 113.6}
{"substituent": "ethynyl", "molecule": "C#Cc1nc2ccc(N)cc2[nH]1", "product": "C#Cc1nc2c[c]c(N)cc2[nH]1 + [H]", "bond_dissociation_enthalpy_kcal_per_mol": 113.6}
{"substituent": "acetyl", "molecule": "CC(=O)c1nc2ccc(N)cc2[nH]1", "product": "CC(=O)c1nc2c[c]c(N)cc2[nH]1 + [H]", "bond_dissociation_enthalpy_kcal_per_mol": 113.6}
{"substituent": "bromo", "molecule": "Nc1ccc2nc(Br)[nH]c2c1", "product": "Nc1[c]cc2nc(Br)[nH]c2c1 + [H]", "bond_dissociation_enthalpy_kcal_per_mol": 113.6}
{"substituent": "chloro", "molecule": "Nc1ccc2nc(Cl)[nH]c2c1", "product": "Nc1[c]cc2nc(Cl)[nH]c2c1 + [H]", "bond_dissociation_enthalpy_kcal_per_mol": 113.6}
{"substituent": "fluoro", "molecule": "Nc1ccc2nc(F)[nH]c2c1", "product": "Nc1[c]cc2nc(F)[nH]c2c1 + [H]", "bond_dissociation_enthalpy_kcal_per_mol": 113.6}
{"substituent": "formyl", "molecule": "Nc1ccc2nc(C=O)[nH]c2c1", "product": "Nc1[c]cc2nc(C=O)[nH]c2c1 + [H]", "bond_dissociation_enthalpy_kcal_per_mol": 113.7}
{"substituent": "methylsulfonyl", "molecule": "CS(=O)(=O)c1nc2ccc(N)cc2[nH]1", "product": "CS(=O)(=O)c1nc2c[c]c(N)cc2[nH]1 + [H]", "bond_dissociation_enthalpy_kcal_per_mol": 113.7}
{"substituent": "trifluoromethyl", "molecule": "Nc1ccc2nc(C(F)(F)F)[nH]c2c1", "product": "Nc1[c]cc2nc(C(F)(F)F)[nH]c2c1 + [H]", "bond_dissociation_enthalpy_kcal_per_mol": 113.7}
{"substituent": "carboxy", "molecule": "Nc1ccc2nc(C(=O)O)[nH]c2c1", "product": "Nc1[c]cc2nc(C(=O)O)[nH]c2c1 + [H]", "bond_dissociation_enthalpy_kcal_per_mol": 113.7}
{"substituent": "nitro", "molecule": "Nc1ccc2nc([N+](=O)[O-])[nH]c2c1", "product": "Nc1[c]cc2nc([N+](=O)[O-])[nH]c2c1 + [H]", "bond_dissociation_enthalpy_kcal_per_mol": 113.8}
{"substituent": "cyano", "molecule": "N#Cc1nc2ccc(N)cc2[nH]1", "product": "N#Cc1nc2c[c]c(N)cc2[nH]1 + [H]", "bond_dissociation_enthalpy_kcal_per_mol": 113.8}

{"substituent": "phenyl", "molecule": "COC(Cc1ccccc1)(OC)c1ccccc1", "product": "[CH3] + COC([O])(Cc1ccccc1)c1ccccc1", "bond_dissociation_enthalpy_kcal_per_mol": 82.5}
{"substituent": "isopropenyl", "molecule": "C=C(C)CC(OC)(OC)c1ccccc1", "product": "C=C(C)CC([O])(OC)c1ccccc1 + [CH3]", "bond_dissociation_enthalpy_kcal_per_mol": 83.2}
{"substituent": "H", "molecule": "COC(C)(OC)c1ccccc1", "product": "[CH3] + COC(C)([O])c1ccccc1", "bond_dissociation_enthalpy_kcal_per_mol": 83.7}
{"substituent": "methylthio", "molecule": "COC(CSC)(OC)c1ccccc1", "product": "[CH3] + COC([O])(CSC)c1ccccc1", "bond_dissociation_enthalpy_kcal_per_mol": 83.8}
{"substituent": "fluoromethyl", "molecule": "COC(CCF)(OC)c1ccccc1", "product": "[CH3] + COC([O])(CCF)c1ccccc1", "bond_dissociation_enthalpy_kcal_per_mol": 84.3}
{"substituent": "propargyl", "molecule": "C#CCCC(OC)(OC)c1ccccc1", "product": "C#CCCC([O])(OC)c1ccccc1 + [CH3]", "bond_dissociation_enthalpy_kcal_per_mol": 84.3}

{"substituent": "dimethylamino", "molecule": "C#CCNC(=O)NCN(C)C", "product": "C#C[CH]NC(=O)NCN(C)C + [H]", "bond_dissociation_enthalpy_kcal_per_mol": 81.7}
{"substituent": "tert-butyl", "molecule": "C#CCNC(=O)NCC(C)(C)C", "product": "C#C[CH]NC(=O)NCC(C)(C)C + [H]", "bond_dissociation_enthalpy_kcal_per_mol": 81.8}
{"substituent": "aminomethyl", "molecule": "C#CCNC(=O)NCCN", "product": "C#C[CH]NC(=O)NCCN + [H]", "bond_dissociation_enthalpy_kcal_per_mol": 81.9}
{"substituent": "cyclopropyl", "molecule": "C#CCNC(=O)NCC1CC1", "product": "C#C[CH]NC(=O)NCC1CC1 + [H]", "bond_dissociation_enthalpy_kcal_per_mol": 81.9}
{"substituent": "ethyl", "molecule": "C#CCNC(=O)NCCC", "product": "C#C[CH]NC(=O)NCCC + [H]", "bond_dissociation_enthalpy_kcal_per_mol": 81.9}
{"substituent": "amino", "molecule": "C#CCNC(=O)NCN", "product": "C#C[CH]NC(=O)NCN + [H]", "bond_dissociation_enthalpy_kcal_per_mol": 81.9}
{"substituent": "acetyl", "molecule": "C#CCNC(=O)NCC(C)=O", "product": "C#C[CH]NC(=O)NCC(C)=O + [H]", "bond_dissociation_enthalpy_kcal_per_mol": 81.9}
{"substituent": "benzyl", "molecule": "C#CCNC(=O)NCCc1ccccc1", "product": "C#C[CH]NC(=O)NCCc1ccccc1 + [H]", "bond_dissociation_enthalpy_kcal_per_mol": 81.9}
{"substituent": "methoxycarbonyl", "molecule": "C#CCNC(=O)NCC(=O)OC", "product": "C#C[CH]NC(=O)NCC(=O)OC + [H]", "bond_dissociation_enthalpy_kcal_per_mol": 81.9}
{"substituent": "phenyl", "molecule": "C#CCNC(=O)NCc1ccccc1", "product": "C#C[CH]NC(=O)NCc1ccccc1 + [H]", "bond_dissociation_enthalpy_kcal_per_mol": 81.9}
{"substituent": "H", "molecule": "C#CCNC(=O)NC", "product": "C#C[CH]NC(=O)NC + [H]", "bond_dissociation_enthalpy_kcal_per_mol": 82.0}
{"substituent": "isopropyl", "molecule": "C#CCNC(=O)NCC(C)C", "product": "C#C[CH]NC(=O)NCC(C)C + [H]", "bond_dissociation_enthalpy_kcal_per_mol": 82.0}
{"substituent": "carboxy", "molecule": "C#CCNC(=O)NCC(=O)O", "product": "C#C[CH]NC(=O)NCC(=O)O + [H]", "bond_dissociation_enthalpy_kcal_per_mol": 82.1}
{"substituent": "acetamido", "molecule": "C#CCNC(=O)NCNC(C)=O", "product": "C#C[CH]NC(=O)NCNC(C)=O + [H]", "bond_dissociation_enthalpy_kcal_per_mol": 82.1}
{"substituent": "methoxy", "molecule": "C#CCNC(=O)NCOC", "product": "C#C[CH]NC(=O)NCOC + [H]", "bond_dissociation_enthalpy_kcal_per_mol": 82.1}
{"substituent": "ethynyl", "molecule": "C#CCNC(=O)NCC#C", "product": "C#C[CH]NC(=O)NCC#C + [H]", "bond_dissociation_enthalpy_kcal_per_mol": 82.2}
{"substituent": "acetoxy", "molecule": "C#CCNC(=O)NCOC(C)=O", "product": "C#C[CH]NC(=O)NCOC(C)=O + [H]", "bond_dissociation_enthalpy_kcal_per_mol": 82.2}
{"substituent": "mercapto", "molecule": "C#CCNC(=O)NCS", "product": "C#C[CH]NC(=O)NCS + [H]", "bond_dissociation_enthalpy_kcal_per_mol": 82.2}
{"substituent": "hydroxymethyl", "molecule": "C#CCNC(=O)NCCO", "product": "C#C[CH]NC(=O)NCCO + [H]", "bond_dissociation_enthalpy_kcal_per_mol": 82.2}
{"substituent": "vinyl", "molecule": "C#CCNC(=O)NCC=C", "product": "C#C[CH]NC(=O)NCC=C + [H]", "bond_dissociation_enthalpy_kcal_per_mol": 82.3}
{"substituent": "carbamoyl", "molecule": "C#CCNC(=O)NCC(N)=O", "product": "C#C[CH]NC(=O)NCC(N)=O + [H]", "bond_dissociation_enthalpy_kcal_per_mol": 82.3}
{"substituent": "trifluoromethyl", "molecule": "C#CCNC(=O)NCC(F)(F)F", "product": "C#C[CH]NC(=O)NCC(F)(F)F + [H]", "bond_dissociation_enthalpy_kcal_per_mol": 82.4}
{"substituent": "hydroxy", "molecule": "C#CCNC(=O)NCO", "product": "C#C[CH]NC(=O)NCO + [H]", "bond_dissociation_enthalpy_kcal_per_mol": 82.4}
{"substituent": "methyl", "molecule": "C#CCNC(=O)NCC", "product": "C#C[CH]NC(=O)NCC + [H]", "bond_dissociation_enthalpy_kcal_per_mol": 82.4}
{"substituent": "formyl", "molecule": "C#CCNC(=O)NCC=O", "product": "C#C[CH]NC(=O)NCC=O + [H]", "bond_dissociation_enthalpy_kcal_per_mol": 82.5}
{"substituent": "chloro", "molecule": "C#CCNC(=O)NCCl", "product": "C#C[CH]NC(=O)NCCl + [H]", "bond_dissociation_enthalpy_kcal_per_mol": 82.5}
{"substituent": "methylsulfonyl", "molecule": "C#CCNC(=O)NCS(C)(=O)=O", "product": "C#C[CH]NC(=O)NCS(C)(=O)=O + [H]", "bond_dissociation_enthalpy_kcal_per_mol": 82.6}
{"substituent": "cyano", "molecule": "C#CCNC(=O)NCC#N", "product": "C#C[CH]NC(=O)NCC#N + [H]", "bond_dissociation_enthalpy_kcal_per_mol": 82.7}
{"substituent": "nitro", "molecule": "C#CCNC(=O)NC[N+](=O)[O-]", "product": "C#C[CH]NC(=O)NC[N+](=O)[O-] + [H]", "bond_dissociation_enthalpy_kcal_per_mol": 82.8}
{"substituent": "fluoro", "molecule": "C#CCNC(=O)NCF", "product": "C#C[CH]NC(=O)NCF + [H]", "bond_dissociation_enthalpy_kcal_per_mol": 83.0}
{"substituent": "methylthio", "molecule": "C#CCNC(=O)NCSC", "product": "C#C[CH]NC(=O)NCSC + [H]", "bond_dissociation_enthalpy_kcal_per_mol": 83.1}
{"substituent": "bromo", "molecule": "C#CCNC(=O)NCBr", "product": "C#C[CH]NC(=O)NCBr + [H]", "bond_dissociation_enthalpy_kcal_per_mol": 83.2}